## Computed electron affinities of radicals (isolated molecules, 298.15 K, ±2 kJ/mol)

radical: anion; electron affinity (kJ/mol)
CS(=O)(=O)[CH]OP(=O)(O)O: CS(=O)(=O)[CH-]OP(=O)(O)O; 245
[CH2]S(=O)(=O)COP(=O)(O)O: [CH2-]S(=O)(=O)COP(=O)(O)O; 302
COP([O])(=O)O: COP(=O)([O-])O; 413
COc1ccc(COP([O])(=O)O)cc1: COc1ccc(COP(=O)([O-])O)cc1; 423
CS(=O)(=O)COP([O])(=O)O: CS(=O)(=O)COP(=O)([O-])O; 469